Conformers, computed (gas phase, atoms numbered as in the SMILES, hydrogens last, ±0.4 kJ/mol)

O=C1N[C@@H](C2CCC2)[C@@H]1Oc1ccccc1

conformer: shape | ΔE (kJ/mol)
- 1: N3-C4-C5-C6 -57°; C4-C9-O10-C11 174°; C9-O10-C11-C12 25° | 0.00
- 2: N3-C4-C5-C6 178°; C4-C9-O10-C11 175°; C9-O10-C11-C12 24° | 0.66
- 3: N3-C4-C5-C6 -80°; C4-C9-O10-C11 173°; C9-O10-C11-C12 28° | 2.02
- 4: N3-C4-C5-C6 54°; C4-C9-O10-C11 174°; C9-O10-C11-C12 25° | 2.20
- 5: N3-C4-C5-C6 63°; C4-C9-O10-C11 173°; C9-O10-C11-C12 26° | 4.11

O=C1N[C@@H](C2CCC2)[C@@H]1c1ccc(Cl)cc1

- 1: N3-C4-C5-C6 -74°; C4-C9-C10-C11 -128° | 0.00
- 2: N3-C4-C5-C6 177°; C4-C9-C10-C11 83° | 0.16
- 3: N3-C4-C5-C6 -78°; C4-C9-C10-C11 90° | 0.24
- 4: N3-C4-C5-C6 -57°; C4-C9-C10-C11 -111° | 0.34

O=C1N[C@@H](C2CCC2)[C@@H]1c1ccc(F)cc1

- 1: N3-C4-C5-C6 -74°; C4-C9-C10-C11 56° | 0.00
- 2: N3-C4-C5-C6 49°; C4-C9-C10-C11 43° | 0.01
- 3: N3-C4-C5-C6 -77°; C4-C9-C10-C11 -99° | 0.06
- 4: N3-C4-C5-C6 178°; C4-C9-C10-C11 91° | 0.23
- 5: N3-C4-C5-C6 -180°; C4-C9-C10-C11 44° | 0.26

O=C1N[C@@H]([C@@H]2CO2)[C@@H]1B(O)O

- 1: N3-C4-C5-C6 23°; C4-C8-B9-O10 -130°; C8-B9-O10-H18 5°; C8-B9-O11-H19 -180°; hydrogen bond O10-H···O1 2.19 Å | 0.00
- 2: N3-C4-C5-C6 -105°; C4-C8-B9-O10 -132°; C8-B9-O10-H18 5°; C8-B9-O11-H19 180°; hydrogen bond O10-H···O1 2.20 Å | 6.35
- 3: N3-C4-C5-C6 23°; C4-C8-B9-O10 -129°; C8-B9-O10-H18 4°; C8-B9-O11-H19 1°; hydrogen bond O10-H···O1 2.18 Å | 14.79

O=C1N[C@@H]([C@@H]2CO2)[C@H]1B(O)O

- 1: N3-C4-C5-C6 28°; C4-C8-B9-O10 126°; C8-B9-O10-H18 -3°; C8-B9-O11-H19 -178°; hydrogen bond O10-H···O1 2.16 Å | 0.00
- 2: N3-C4-C5-C6 -114°; C4-C8-B9-O10 -44°; C8-B9-O10-H18 5°; C8-B9-O11-H19 -7°; hydrogen bond O10-H···O7 2.09 Å; hydrogen bond O11-H···O1 2.26 Å | 8.76
- 3: N3-C4-C5-C6 31°; C4-C8-B9-O10 -60°; C8-B9-O10-H18 -2°; C8-B9-O11-H19 -1°; hydrogen bond O11-H···O1 2.14 Å | 15.40
- 4: N3-C4-C5-C6 -109°; C4-C8-B9-O10 -135°; C8-B9-O10-H18 -177°; C8-B9-O11-H19 179° | 32.94

O=C1N[C@@H]([C@H]2CO2)[C@@H]1B(O)O

- 1: N3-C4-C5-C6 -155°; C4-C8-B9-O10 50°; C8-B9-O10-H18 180°; C8-B9-O11-H19 5°; hydrogen bond O11-H···O1 2.20 Å | 0.00
- 2: N3-C4-C5-C6 -153°; C4-C8-B9-O10 53°; C8-B9-O10-H18 1°; C8-B9-O11-H19 4°; hydrogen bond O11-H···O1 2.18 Å | 14.97
- 3: N3-C4-C5-C6 -18°; C4-C8-B9-O10 53°; C8-B9-O10-H18 2°; C8-B9-O11-H19 4°; hydrogen bond O11-H···O1 2.16 Å | 18.32
- 4: N3-C4-C5-C6 76°; C4-C8-B9-O10 -25°; C8-B9-O10-H18 -177°; C8-B9-O11-H19 176° | 33.58